Tautomeric equilibria (calculated, gas phase, 298.15 K, ±0.6 kcal/mol)

| tautomer A | tautomer B | ΔH (A to B) (kcal/mol) | ΔG (A to B) (kcal/mol) | B at equilibrium (%) |
| --- | --- | --- | --- | --- |
| FC(F)(F)c1ccc2c(S)c[nH]c2c1 | FC(F)(F)c1ccc2c(c1)=NCC=2S | 25.9 | 25.5 | <1 |
| FC(F)(F)c1ccc2c(S)c[nH]c2c1 | FC(F)(F)c1ccc2c(c1)NCC2=S | 10.6 | 10.9 | <1 |
| CCC1CCN(c2ccccc2)C(=O)C1 | CCC1C=C(O)N(c2ccccc2)CC1 | 19.9 | 20.2 | <1 |